**Heats of reaction (computed, gas phase, 298.15 K, ±0.03 eV)**

| reaction | type | ΔH (eV) | Gibbs energy of reaction (eV) |
| --- | --- | --- | --- |
| C=CC(=O)OCC(C)=O + hydrogen bromide (Br) = CC(=O)COC(=O)C(C)Br | addition of hydrogen bromide to the C=C bond | -0.682 | -0.214 |
| C=CC(=O)OCC(C)=O + methane (C) = ethylene (C=C) + CC(=O)COC(C)=O | exchange of groups with methane | 0.187 | 0.117 |
| C=CC(=O)OCC(C)=O + hydrogen ([H][H]) = CCC(=O)OCC(C)=O | hydrogenation of the C=C bond | -1.344 | -0.981 |
| C=CC(=O)OCC(C)=O + methanol (CO) = C=CC(=O)OCC(C)(O)OC | addition of methanol to the carbonyl group | -0.498 | 0.109 |
| C=CC(=O)OCC(C)=O + hydrogen chloride (Cl) = CC(=O)COC(=O)C(C)Cl | addition of hydrogen chloride to the C=C bond | -0.573 | -0.111 |
| C=CC(=O)OCC(C)=O + hydrogen cyanide (C#N) = C=CC(=O)OCC(C)(O)C#N | addition of hydrogen cyanide to the carbonyl group | -0.540 | -0.003 |
| C=CC(=O)OCC(C)=O + methane (C) = propene (C=CC) + CC(=O)COC=O | exchange of groups with methane | 0.410 | 0.317 |
| C=CC(=O)OCC(C)=O + hydrogen bromide (Br) = CC(=O)COC(=O)CCBr | addition of hydrogen bromide to the C=C bond | -0.716 | -0.263 |
| C=CC(=O)OCC(F)F + chlorine (ClCl) = C=CC(=O)OCC(F)(F)Cl + hydrogen chloride (Cl) | chlorination of a saturated carbon | -1.244 | -1.209 |
| C=CC(=O)OCC(F)F + hydrogen chloride (Cl) = CC(Cl)C(=O)OCC(F)F | addition of hydrogen chloride to the C=C bond | -0.531 | -0.068 |
| C=CC(=O)OCC(F)F + water (O) = CC(O)C(=O)OCC(F)F | addition of water to the C=C bond | -0.493 | -0.010 |
| C=CC(=O)OCC(F)F + hydrogen chloride (Cl) = O=C(CCCl)OCC(F)F | addition of hydrogen chloride to the C=C bond | -0.595 | -0.126 |
| C=CC(=O)OCC(F)F + chlorine (ClCl) = C=CC(=O)OC(Cl)C(F)F + hydrogen chloride (Cl) | chlorination of a saturated carbon | -1.175 | -1.150 |
| C=CC(=O)OCC(F)F + water (O) = acrylic acid (C=CC(=O)O) + OCC(F)F | hydrolysis of the C(=O)-O bond | 0.098 | 0.041 |
| C=CC(=O)OCC(F)F + hydrogen ([H][H]) = CCC(=O)OCC(F)F | hydrogenation of the C=C bond | -1.332 | -0.974 |
| C=CC(=O)OCC(F)F + water (O) = O=C(CCO)OCC(F)F | addition of water to the C=C bond | -0.433 | 0.054 |
| C=CC(=O)OCC(N)=O + hydrogen chloride (Cl) = NC(=O)COC(=O)CCCl | addition of hydrogen chloride to the C=C bond | -0.631 | -0.146 |
| C=CC(=O)OCC(N)=O + water (O) = CC(O)C(=O)OCC(N)=O | addition of water to the C=C bond | -0.496 | -0.014 |
| C=CC(=O)OCC(N)=O + methane (C) = C=CC(=O)OCC + formamide (NC=O) | exchange of groups with methane | 0.271 | 0.174 |
| C=CC(=O)OCC(N)=O + bromine (BrBr) = NC(=O)COC(=O)C(Br)CBr | addition of bromine to the C=C bond | -1.090 | -0.572 |
| C=CC(=O)OCC(N)=O + water (O) = NC(=O)COC(=O)CCO | addition of water to the C=C bond | -0.468 | 0.072 |
| C=CC(=O)OCC(N)=O + methane (C) = C=CC(=O)OC + acetamide (CC(N)=O) | exchange of groups with methane | 0.142 | 0.005 |
| C=CC(=O)OCC(N)=O + 1,3-butadiene (C=CC=C) = NC(=O)COC(=O)C1CC=CCC1 | Diels-Alder reaction with 1,3-butadiene | -1.705 | -1.068 |
| C=CC(=O)OCC(N)=O + hydrogen bromide (Br) = CC(Br)C(=O)OCC(N)=O | addition of hydrogen bromide to the C=C bond | -0.706 | -0.220 |
| C=CC(=O)OCCCl + hydrogen bromide (Br) = O=C(CCBr)OCCCl | addition of hydrogen bromide to the C=C bond | -0.701 | -0.226 |
| C=CC(=O)OCCCl + hydrogen chloride (Cl) = CC(Cl)C(=O)OCCCl | addition of hydrogen chloride to the C=C bond | -0.556 | -0.094 |
| C=CC(=O)OCCCl + bromine (BrBr) = O=C(OCCCl)C(Br)CBr | addition of bromine to the C=C bond | -1.076 | -0.576 |
| C=CC(=O)OCCCl + hydrogen chloride (Cl) = O=C(CCCl)OCCCl | addition of hydrogen chloride to the C=C bond | -0.606 | -0.141 |
| C=CC(=O)OCCCl + water (O) = C=CC(=O)OCCO + hydrogen chloride (Cl) | exchange of chlorine for hydroxyl | 0.190 | 0.233 |
| C=CC(=O)OCCCl + water (O) = O=C(CCO)OCCCl | addition of water to the C=C bond | -0.454 | 0.052 |
| C=CC(=O)OCCCl + chlorine (ClCl) = C=CC(=O)OCC(Cl)Cl + hydrogen chloride (Cl) | chlorination of a saturated carbon | -1.158 | -1.119 |
| C=CC(=O)OCCCl + hydrogen ([H][H]) = CCC(=O)OCCCl | hydrogenation of the C=C bond | -1.331 | -0.963 |
| C=CC(=O)OCCF + water (O) = O=C(CCO)OCCF | addition of water to the C=C bond | -0.449 | 0.038 |
| C=CC(=O)OCCF + hydrogen chloride (Cl) = O=C(CCCl)OCCF | addition of hydrogen chloride to the C=C bond | -0.600 | -0.138 |
| C=CC(=O)OCCF + water (O) = acrylic acid (C=CC(=O)O) + OCCF | hydrolysis of the C(=O)-O bond | 0.121 | 0.065 |
| C=CC(=O)OCCF + hydrogen bromide (Br) = O=C(CCBr)OCCF | addition of hydrogen bromide to the C=C bond | -0.693 | -0.223 |
| C=CC(=O)OCCF + hydrogen ([H][H]) = CCC(=O)OCCF | hydrogenation of the C=C bond | -1.329 | -0.970 |
| C=CC(=O)OCCF + water (O) = CC(O)C(=O)OCCF | addition of water to the C=C bond | -0.503 | -0.022 |
| C=CC(=O)OCCF + bromine (BrBr) = O=C(OCCF)C(Br)CBr | addition of bromine to the C=C bond | -1.076 | -0.578 |
| C=CC(=O)OCCF + chlorine (ClCl) = C=CC(=O)OCC(F)Cl + hydrogen chloride (Cl) | chlorination of a saturated carbon | -1.320 | -1.292 |
| C=CC(=O)OCCO + chlorine (ClCl) = C=CC(=O)OC(Cl)CO + hydrogen chloride (Cl) | chlorination of a saturated carbon | -1.297 | -1.285 |
| C=CC(=O)OCCO + chlorine (ClCl) = C=CC(=O)OCC(O)Cl + hydrogen chloride (Cl) | chlorination of a saturated carbon | -1.460 | -1.422 |
| C=CC(=O)OCCO + 1,3-butadiene (C=CC=C) = O=C(OCCO)C1CC=CCC1 | Diels-Alder reaction with 1,3-butadiene | -1.692 | -1.049 |
| C=CC(=O)OCCO + water (O) = O=C(CCO)OCCO | addition of water to the C=C bond | -0.444 | 0.029 |
| C=CC(=O)OCCO + water (O) = CC(O)C(=O)OCCO | addition of water to the C=C bond | -0.497 | -0.036 |
| C=CC(=O)OCCO + hydrogen chloride (Cl) = O=C(CCCl)OCCO | addition of hydrogen chloride to the C=C bond | -0.594 | -0.127 |
| C=CC(=O)OCCO + methane (C) = C=CC(=O)OC + ethanol (CCO) | exchange of groups with methane | 0.244 | 0.130 |
| C=CC(=O)OCCO + methane (C) = ethylene (C=C) + CC(=O)OCCO | exchange of groups with methane | 0.207 | 0.136 |